**Enthalpies of isomers (computed, gas phase, 298.15 K)**

**C12H14BNO2 (±1.1 kJ/mol)**

isomer                                 relative enthalpy (kJ/mol)
Nc1ccc([C@H]2C=C[C@H](B(O)O)C=C2)cc1   2.5
Nc1ccc([C@H]2C=C[C@@H](B(O)O)C=C2)cc1  0.0

**C15H27FN2O2S (±1.3 kJ/mol)**

isomer                                                 relative enthalpy (kJ/mol)
CN(C)[C@@]1(C)C[C@@H](F)CC[C@]2(C(=O)OCN)CCCS[C@H]21   6.0
CN(C)[C@@]1(C)C[C@H](F)CC[C@@]2(C(=O)OCN)CCCS[C@@H]21  4.9
CN(C)[C@@]1(C)C[C@@H](F)CC[C@@]2(C(=O)OCN)CCCS[C@H]21  0.2
CN(C)[C@@]1(C)C[C@@H](F)CC[C@]2(C(=O)OCN)CCCS[C@@H]21  0.0

**C9H12BNO6S (±3 kJ/mol)**

isomer                                 relative enthalpy (kJ/mol)
N#COCCCCS(=O)(=O)c1coc(B(O)O)c1        165.0
O=C(O[C@@]1(B(O)O)OCN[C@H]1CO)c1cccs1  14.2
CC(=O)c1c(B(O)O)cc(CO)cc1S(N)(=O)=O    0.0

**C8H16N2 (±0.8 kJ/mol)**

isomer                         relative enthalpy (kJ/mol)
NN[C@@H]1C[C@H]2CCCC[C@@H]21   25.6
NN[C@@H]1C[C@@H]2CCCC[C@H]21   20.3
NN[C@@H]1C[C@@H]2CCCC[C@@H]21  7.5
NN[C@@H]1C[C@H]2CCCC[C@H]21    0.0

**C10H9F3O2 (±3 kJ/mol)**

isomer                        relative enthalpy (kJ/mol)
COC(=O)c1cccc(C(F)(F)F)c1C    20.5
COC(=O)c1ccc(C)c(C(F)(F)F)c1  3.2
CCc1cccc(C(=O)O)c1C(F)(F)F    0.0

**C12H12N2O (±1 kJ/mol)**

isomer                               relative enthalpy (kJ/mol)
CC(=O)C[C@@H]1N[C@H]1c1ccc(C#N)cc1   6.0
CC(=O)C[C@@H]1N[C@@H]1c1ccc(C#N)cc1  0.0

**C9H11N3O (±1 kJ/mol)**

isomer                                   relative enthalpy (kJ/mol)
C#C[C@@H]1CCC[C@H](C(=O)N=[N+]=[N-])C1   1.1
C#C[C@@H]1CCC[C@@H](C(=O)N=[N+]=[N-])C1  0.0

**C6H6F3NO2 (±2 kJ/mol)**

isomer                  relative enthalpy (kJ/mol)
C#CC/C(COC(F)(F)F)=N\O  247.0
N#CC/C=C\OCOC(F)(F)F    37.8
N#CC/C=C(\O)COC(F)(F)F  0.0